Calculated electron affinities of radicals (gas phase, 298.15 K, ±2 kJ/mol)

radical	anion	electron affinity (kJ/mol)
Cc1ccc(C[SiH2]C[NH])cc1	Cc1ccc(C[SiH2]C[NH-])cc1	104.1